# Conformers (computed, gas phase, atoms numbered as in the SMILES, hydrogens last, ±0.1 kcal/mol)

## CC(=O)NN[C@@]1(OC(F)(F)F)Oc2cc(Br)nnc21

conformer: shape, ΔE (kcal/mol)
- 1: C1-C2-N4-N5 170°; C2-N4-N5-C6 109°; N4-N5-C6-O7 -172°; N5-C6-O7-C8 -155°; C6-O7-C8-F9 -54°, 0.00
- 2: C1-C2-N4-N5 173°; C2-N4-N5-C6 102°; N4-N5-C6-O7 83°; N5-C6-O7-C8 -159°; C6-O7-C8-F9 -171°, 0.59
- 3: C1-C2-N4-N5 169°; C2-N4-N5-C6 110°; N4-N5-C6-O7 -177°; N5-C6-O7-C8 -60°; C6-O7-C8-F9 -158°, 1.05
- 4: C1-C2-N4-N5 17°; C2-N4-N5-C6 100°; N4-N5-C6-O7 -62°; N5-C6-O7-C8 165°; C6-O7-C8-F9 162°, 2.80
- 5: C1-C2-N4-N5 -169°; C2-N4-N5-C6 -112°; N4-N5-C6-O7 68°; N5-C6-O7-C8 173°; C6-O7-C8-F9 43°, 3.21

## NS(=O)(=O)[C@@](O)(F)[C@@H](F)C1CCOCC1

- 1: H16-N1-S2-O3 -13°; N1-S2-C5-O6 -47°; S2-C5-O6-H18 -161°; S2-C5-C8-F9 173°; C5-C8-C10-C11 -62°; C8 on C10 equatorial, 0.00
- 2: H16-N1-S2-O3 -17°; N1-S2-C5-O6 60°; S2-C5-O6-H18 45°; S2-C5-C8-F9 56°; C5-C8-C10-C11 -77°; C8 on C10 equatorial, 0.19
- 3: H16-N1-S2-O3 -122°; N1-S2-C5-O6 74°; S2-C5-O6-H18 49°; S2-C5-C8-F9 -173°; C5-C8-C10-C11 176°; C8 on C10 equatorial; hydrogen bond O6-H···O3 2.22 Å, 0.63
- 4: H16-N1-S2-O3 -139°; N1-S2-C5-O6 -58°; S2-C5-O6-H18 -95°; S2-C5-C8-F9 91°; C5-C8-C10-C11 176°; C8 on C10 equatorial, 0.63
- 5: H16-N1-S2-O3 114°; N1-S2-C5-O6 58°; S2-C5-O6-H18 43°; S2-C5-C8-F9 45°; C5-C8-C10-C11 180°; C8 on C10 axial, 1.01

## C=C[C@@H](C=O)Cc1ccccc1

- 1: C1-C2-C3-C4 110°; C2-C3-C4-O5 102°; C2-C3-C6-C7 169°; C3-C6-C7-C8 -82°, 0.00
- 2: C1-C2-C3-C4 113°; C2-C3-C4-O5 120°; C2-C3-C6-C7 68°; C3-C6-C7-C8 83°, 0.06
- 3: C1-C2-C3-C4 110°; C2-C3-C4-O5 141°; C2-C3-C6-C7 -49°; C3-C6-C7-C8 92°, 0.46
- 4: C1-C2-C3-C4 -26°; C2-C3-C4-O5 123°; C2-C3-C6-C7 62°; C3-C6-C7-C8 -98°, 0.58
- 5: C1-C2-C3-C4 -25°; C2-C3-C4-O5 106°; C2-C3-C6-C7 164°; C3-C6-C7-C8 95°, 0.66

## CSCC(=N)OC[SiH3]

- 1: C1-S2-C3-C4 72°; S2-C3-C4-N5 16°; C3-C4-O6-C7 -177°; C4-O6-C7-Si8 -178°, 0.00
- 2: C1-S2-C3-C4 70°; S2-C3-C4-N5 18°; C3-C4-O6-C7 -180°; C4-O6-C7-Si8 -86°, 0.37
- 3: C1-S2-C3-C4 -66°; S2-C3-C4-N5 99°; C3-C4-O6-C7 172°; C4-O6-C7-Si8 -83°, 1.49
- 4: C1-S2-C3-C4 -66°; S2-C3-C4-N5 101°; C3-C4-O6-C7 176°; C4-O6-C7-Si8 -179°, 1.59

## CSc1ccc2ccc(F)nc2c1

- 1: C1-S2-C3-C4 -180°, 0.00
- 2: C1-S2-C3-C4 -59°, 2.24

## CN(C)[C@@H](C#N)Cc1ccco1

- 1: C1-N2-C4-C5 65°; N2-C4-C7-C8 166°; C4-C7-C8-C9 106°, 0.00
- 2: C1-N2-C4-C5 -60°; N2-C4-C7-C8 54°; C4-C7-C8-C9 -123°, 0.18
- 3: C1-N2-C4-C5 66°; N2-C4-C7-C8 54°; C4-C7-C8-C9 86°, 0.79
- 4: C1-N2-C4-C5 -60°; N2-C4-C7-C8 167°; C4-C7-C8-C9 -96°, 1.19
- 5: C1-N2-C4-C5 166°; N2-C4-C7-C8 169°; C4-C7-C8-C9 105°, 2.43